## Bond strengths (calculated, gas phase, 298.15 K, some bonds left out, machine-learned potential, ±0.5 kcal/mol)

### O=Cc1cnno1

bond: radicals formed, bond dissociation enthalpy (kcal/mol)
- C-H: O=[C]c1cnno1 + hydrogen atom ([H]), 92.8
- C-H: O=Cc1[c]nno1 + hydrogen atom ([H]), 122.9

### CC(C)(N)CCN

- C-C: methyl radical ([CH3]) + C[C](N)CCN, 80.7
- C-N: C[C](C)CCN + amino radical ([NH2]), 86.1
- C-C: C[C](C)N + [CH2]CN, 82.0
- C-C: [CH2]C(C)(C)N + [CH2]N, 82.0
- C-N: [CH2]CC(C)(C)N + amino radical ([NH2]), 85.5
- C-H: [CH2]C(C)(N)CCN + hydrogen atom ([H]), 101.8
- N-H: CC(C)([NH])CCN + hydrogen atom ([H]), 100.8
- C-H: CC(C)(N)[CH]CN + hydrogen atom ([H]), 100.1
- C-H: CC(C)(N)C[CH]N + hydrogen atom ([H]), 90.7
- N-H: CC(C)(N)CC[NH] + hydrogen atom ([H]), 100.1

### C#Cc1ccc(Br)o1

- C-C: [C]#C + Brc1cc[c]o1, 147.0
- C-Br: C#Cc1cc[c]o1 + bromine atom ([Br]), 85.7
- C-H: [C]#Cc1ccc(Br)o1 + hydrogen atom ([H]), 124.9
- C-H: C#Cc1[c]cc(Br)o1 + hydrogen atom ([H]), 120.4
- C-H: C#Cc1c[c]c(Br)o1 + hydrogen atom ([H]), 121.3

### CCC(=O)C[N+](=O)[O-]

- C-C: methyl radical ([CH3]) + [CH2]C(=O)C[N+](=O)[O-], 84.6
- C-C: ethyl radical ([CH2]C) + O=[C]C[N+](=O)[O-], 86.3
- C-C: CC[C]=O + [CH2][N+](=O)[O-], 80.6
- C-H: [CH2]CC(=O)C[N+](=O)[O-] + hydrogen atom ([H]), 102.1
- C-H: C[CH]C(=O)C[N+](=O)[O-] + hydrogen atom ([H]), 90.7
- C-H: CCC(=O)[CH][N+](=O)[O-] + hydrogen atom ([H]), 96.2
- C-N: [CH2]C(=O)CC + O=[N+][O-], 52.1

### C=CC(=O)CC(F)F

- C-C: vinyl radical ([CH]=C) + O=[C]CC(F)F, 96.7
- C-C: C=C[C]=O + [CH2]C(F)F, 84.5
- C-C: [CH2]C(=O)C=C + F[CH]F, 89.0
- C-F: C=CC(=O)C[CH]F + fluorine atom ([F]), 120.9
- C-H: [CH]=CC(=O)CC(F)F + hydrogen atom ([H]), 110.6
- C-H: C=[C]C(=O)CC(F)F + hydrogen atom ([H]), 108.2
- C-H: C=CC(=O)[CH]C(F)F + hydrogen atom ([H]), 95.8
- C-H: C=CC(=O)C[C](F)F + hydrogen atom ([H]), 102.5

### CN1CCC([N+](=O)[O-])C1

- C-N: methyl radical ([CH3]) + O=[N+]([O-])C1CC[N]C1, 78.0
- C-H: [CH2]N1CCC([N+](=O)[O-])C1 + hydrogen atom ([H]), 93.6
- C-H: CN1[CH]CC([N+](=O)[O-])C1 + hydrogen atom ([H]), 91.8
- C-H: CN1C[CH]C([N+](=O)[O-])C1 + hydrogen atom ([H]), 98.7
- C-H: CN1CC[C]([N+](=O)[O-])C1 + hydrogen atom ([H]), 93.3
- C-H: CN1[CH]C([N+](=O)[O-])CC1 + hydrogen atom ([H]), 88.6
- C-N: CN1C[CH]CC1 + O=[N+][O-], 60.7

### NC(=O)C1C2CCCC21

- C-N: amino radical ([NH2]) + O=[C]C1C2CCCC12, 98.4
- C-C: N[C]=O + [CH]1C2CCCC12, 97.5
- N-H: [NH]C(=O)C1C2CCCC21 + hydrogen atom ([H]), 111.4
- C-H: NC(=O)[C]1C2CCCC12 + hydrogen atom ([H]), 106.8
- C-H: NC(=O)C1[C]2CCCC21 + hydrogen atom ([H]), 110.4
- C-H: NC(=O)C1C2[CH]CCC21 + hydrogen atom ([H]), 96.4
- C-H: NC(=O)C1C2C[CH]CC21 + hydrogen atom ([H]), 97.3

### CC(C)n1cnnn1

- C-C: methyl radical ([CH3]) + C[CH]n1cnnn1, 85.3
- C-N: isopropyl radical (C[CH]C) + C1=NN=N[N]1, 100.0
- C-H: [CH2]C(C)n1cnnn1 + hydrogen atom ([H]), 103.5
- C-H: C[C](C)n1cnnn1 + hydrogen atom ([H]), 93.2
- C-H: CC(C)n1[c]nnn1 + hydrogen atom ([H]), 120.8